Conformers, calculated (gas phase, atoms numbered as in the SMILES, hydrogens last, machine-learned potential, ±0.1 kcal/mol)

**CN(C)CN[C@@H]1CC[C@@H]2CCC[C@H]21**

conformer,shape,ΔE (kcal/mol)
1,C1-N2-C4-N5 170°; N2-C4-N5-C6 -91°; C4-N5-C6-C7 -174°,0.00
2,C1-N2-C4-N5 68°; N2-C4-N5-C6 178°; C4-N5-C6-C7 -169°,0.02
3,C1-N2-C4-N5 -170°; N2-C4-N5-C6 73°; C4-N5-C6-C7 -177°,0.09
4,C1-N2-C4-N5 170°; N2-C4-N5-C6 179°; C4-N5-C6-C7 -72°,0.12
5,C1-N2-C4-N5 68°; N2-C4-N5-C6 79°; C4-N5-C6-C7 -82°,0.56

**CN(C)CN[C@@H]1CC[C@H]2CCC[C@@H]21**

conformer,shape,ΔE (kcal/mol)
1,C1-N2-C4-N5 69°; N2-C4-N5-C6 -180°; C4-N5-C6-C7 -157°,0.00
2,C1-N2-C4-N5 -68°; N2-C4-N5-C6 180°; C4-N5-C6-C7 -76°,0.34
3,C1-N2-C4-N5 -171°; N2-C4-N5-C6 79°; C4-N5-C6-C7 -164°,0.65
4,C1-N2-C4-N5 -62°; N2-C4-N5-C6 -171°; C4-N5-C6-C7 -157°,0.89
5,C1-N2-C4-N5 -64°; N2-C4-N5-C6 168°; C4-N5-C6-C7 -77°,1.13

**CN(C)CN[C@@H]1COC[C@@H]([Si](C)(C)C)C1**

conformer,shape,ΔE (kcal/mol)
1,C1-N2-C4-N5 -171°; N2-C4-N5-C6 47°; C4-N5-C6-C7 180°; C9-C10-Si11-C12 -77°; N5 on C6 equatorial; Si11 on C10 axial,0.00
2,C1-N2-C4-N5 -61°; N2-C4-N5-C6 119°; C4-N5-C6-C7 -175°; C9-C10-Si11-C12 -57°; N5 on C6 axial; Si11 on C10 equatorial,0.99
3,C1-N2-C4-N5 -64°; N2-C4-N5-C6 -166°; C4-N5-C6-C7 -70°; C9-C10-Si11-C12 179°; N5 on C6 axial; Si11 on C10 equatorial,1.01
4,C1-N2-C4-N5 -168°; N2-C4-N5-C6 173°; C4-N5-C6-C7 -168°; C9-C10-Si11-C12 -66°; N5 on C6 equatorial; Si11 on C10 axial,2.07
5,C1-N2-C4-N5 62°; N2-C4-N5-C6 -149°; C4-N5-C6-C7 -65°; C9-C10-Si11-C12 58°; N5 on C6 equatorial; Si11 on C10 axial,2.58

**CN(C)CN[C@@H]1COC[C@H]([Si](C)(C)C)C1**

conformer,shape,ΔE (kcal/mol)
1,C1-N2-C4-N5 -171°; N2-C4-N5-C6 78°; C4-N5-C6-C7 -90°; C9-C10-Si11-C12 56°; N5 on C6 equatorial; Si11 on C10 equatorial,0.00
2,C1-N2-C4-N5 -67°; N2-C4-N5-C6 -78°; C4-N5-C6-C7 -79°; C9-C10-Si11-C12 61°; N5 on C6 equatorial; Si11 on C10 equatorial,0.42
3,C1-N2-C4-N5 -169°; N2-C4-N5-C6 176°; C4-N5-C6-C7 -167°; C9-C10-Si11-C12 60°; N5 on C6 equatorial; Si11 on C10 equatorial,0.73
4,C1-N2-C4-N5 -70°; N2-C4-N5-C6 -58°; C4-N5-C6-C7 82°; C9-C10-Si11-C12 176°; N5 on C6 equatorial; Si11 on C10 equatorial,1.58

**CN(C)CNc1cncc(CO)n1**

conformer,shape,ΔE (kcal/mol)
1,C1-N2-C4-N5 -171°; N2-C4-N5-C6 79°; C4-N5-C6-C7 -19°; C9-C10-C11-O12 174°; C10-C11-O12-H27 6°; hydrogen bond O12-H···N13 2.00 Å,0.00
2,C1-N2-C4-N5 64°; N2-C4-N5-C6 62°; C4-N5-C6-C7 10°; C9-C10-C11-O12 -177°; C10-C11-O12-H27 -4°; hydrogen bond O12-H···N13 1.99 Å,0.13
3,C1-N2-C4-N5 62°; N2-C4-N5-C6 94°; C4-N5-C6-C7 -175°; C9-C10-C11-O12 176°; C10-C11-O12-H27 6°; hydrogen bond O12-H···N13 1.98 Å,0.22
4,C1-N2-C4-N5 -71°; N2-C4-N5-C6 97°; C4-N5-C6-C7 -169°; C9-C10-C11-O12 160°; C10-C11-O12-H27 22°; hydrogen bond O12-H···N13 2.04 Å,0.42
5,C1-N2-C4-N5 63°; N2-C4-N5-C6 87°; C4-N5-C6-C7 20°; C9-C10-C11-O12 -173°; C10-C11-O12-H27 -8°; hydrogen bond O12-H···N13 2.00 Å,0.98

**CN(C)CNc1ncn(C(F)(F)F)n1**

conformer,shape,ΔE (kcal/mol)
1,C1-N2-C4-N5 63°; N2-C4-N5-C6 -105°; C4-N5-C6-N7 -167°; C8-N9-C10-F11 118°,0.00
2,C1-N2-C4-N5 63°; N2-C4-N5-C6 91°; C4-N5-C6-N7 -169°; C8-N9-C10-F11 -119°,0.02
3,C1-N2-C4-N5 63°; N2-C4-N5-C6 85°; C4-N5-C6-N7 24°; C8-N9-C10-F11 117°,0.46
4,C1-N2-C4-N5 -71°; N2-C4-N5-C6 171°; C4-N5-C6-N7 166°; C8-N9-C10-F11 121°,0.67
5,C1-N2-C4-N5 72°; N2-C4-N5-C6 -176°; C4-N5-C6-N7 -166°; C8-N9-C10-F11 0°,0.70